**Reaction enthalpies from bond strengths, calculated (isolated molecules, 298.15 K, bond dissociation enthalpies in kcal/mol, machine-learned potential, ±0.7 kcal/mol)**

CC(=O)Nc1cc(OC(=O)C2CCCOC2)cnn1 + chloromethane, CCl → methane, C + CC(=O)Nc1cc(OC(=O)C2CCCOC2)c(Cl)nn1: ΔH -4.5 kcal/mol
  broken: H-C in CC(=O)Nc1cc(OC(=O)C2CCCOC2)cnn1 110.1, C-Cl in chloromethane, CCl 83.6
  formed: H-C in methane, C 104.7, C-Cl in CC(=O)Nc1cc(OC(=O)C2CCCOC2)c(Cl)nn1 93.5